**Conformers, calculated (gas phase, atoms numbered as in the SMILES, hydrogens last, ±0.1 kcal/mol)**

CC(=O)Nc1cc(/C=N\O)ncn1:

conformer: shape, relative energy (kcal/mol)
1: C1-C2-N4-C5 179°; C2-N4-C5-C6 0°; C6-C7-C8-N9 -180°; C8-N9-O10-H20 0°; hydrogen bond O10-H···N11 1.75 Å, 0.00
2: C1-C2-N4-C5 177°; C2-N4-C5-C6 0°; C6-C7-C8-N9 -1°; C8-N9-O10-H20 -180°, 1.45
3: C1-C2-N4-C5 -1°; C2-N4-C5-C6 -179°; C6-C7-C8-N9 -179°; C8-N9-O10-H20 0°; hydrogen bond O10-H···N11 1.75 Å, 4.01
4: C1-C2-N4-C5 2°; C2-N4-C5-C6 -1°; C6-C7-C8-N9 180°; C8-N9-O10-H20 0°; hydrogen bond O10-H···N11 1.75 Å, 4.89
5: C1-C2-N4-C5 1°; C2-N4-C5-C6 -2°; C6-C7-C8-N9 1°; C8-N9-O10-H20 180°, 4.99

CC#C[C@@H]1CC[C@@H](c2ccc(N)cc2)C1=O:

1: C6-C7-C8-C9 64°; C10-C11-N12-H28 28°, 0.00
2: C6-C7-C8-C9 -178°; C10-C11-N12-H28 -156°, 0.10
3: C6-C7-C8-C9 66°; C10-C11-N12-H28 -157°, 0.18
4: C6-C7-C8-C9 -175°; C10-C11-N12-H28 -156°, 0.54
5: C6-C7-C8-C9 105°; C10-C11-N12-H28 26°, 1.15

CC#C[C@@H]1CC[C@H](c2ccc(N)cc2)C1=O:

1: C6-C7-C8-C9 110°; C10-C11-N12-H28 155°, 0.00
2: C6-C7-C8-C9 109°; C10-C11-N12-H28 -156°, 0.18
3: C6-C7-C8-C9 179°; C10-C11-N12-H28 -156°, 0.94
4: C6-C7-C8-C9 -5°; C10-C11-N12-H28 -27°, 1.05
5: C6-C7-C8-C9 -6°; C10-C11-N12-H28 -156°, 1.07

C=C[C@@H](C=O)OC:

1: C1-C2-C3-C4 -115°; C2-C3-C4-O5 -90°; C2-C3-O6-C7 169°, 0.00
2: C1-C2-C3-C4 -106°; C2-C3-C4-O5 -79°; C2-C3-O6-C7 82°, 0.14
3: C1-C2-C3-C4 123°; C2-C3-C4-O5 -30°; C2-C3-O6-C7 70°, 0.68
4: C1-C2-C3-C4 99°; C2-C3-C4-O5 114°; C2-C3-O6-C7 169°, 1.19
5: C1-C2-C3-C4 -123°; C2-C3-C4-O5 122°; C2-C3-O6-C7 166°, 1.29

FC(F)CC(Br)Br:

1: F1-C2-C4-C5 177°; C2-C4-C5-Br6 64°, 0.00
2: F1-C2-C4-C5 -163°; C2-C4-C5-Br6 -63°, 2.41
3: F1-C2-C4-C5 -68°; C2-C4-C5-Br6 74°, 2.68
4: F1-C2-C4-C5 -60°; C2-C4-C5-Br6 -64°, 6.07

CCc1cc2cc(/C=N/O)ccc2c(C(=O)O)c1S(N)(=O)=O:

1: C1-C2-C3-C4 -100°; C6-C7-C8-N9 180°; C8-N9-O10-H31 -180°; C13-C14-C15-O16 105°; C14-C15-O17-H34 -178°; hydrogen bond N20-H···O16 2.08 Å, 0.00
2: C1-C2-C3-C4 90°; C6-C7-C8-N9 -180°; C8-N9-O10-H31 -180°; C13-C14-C15-O16 106°; C14-C15-O17-H34 -178°; hydrogen bond N20-H···O16 2.19 Å, 0.67
3: C1-C2-C3-C4 87°; C6-C7-C8-N9 -179°; C8-N9-O10-H31 -179°; C13-C14-C15-O16 -63°; C14-C15-O17-H34 179°, 1.60
4: C1-C2-C3-C4 -101°; C6-C7-C8-N9 -1°; C8-N9-O10-H31 -180°; C13-C14-C15-O16 107°; C14-C15-O17-H34 -178°; hydrogen bond N20-H···O16 2.15 Å, 1.67